Proton affinity by substituent (computed, isolated molecules, 298.15 K, machine-learned potential, ±2 kJ/mol)

substituent	molecule	product	proton affinity (kJ/mol)
methoxy	COC1CC(=O)N(CN)C1	COC1CC(=[OH+])N(CN)C1	945
carbamoyl	NCN1CC(C(N)=O)CC1=O	NCN1CC(C(N)=O)CC1=[OH+]	944
fluoro	NCN1CC(F)CC1=O	NCN1CC(F)CC1=[OH+]	923
formyl	NCN1CC(C=O)CC1=O	NCN1CC(C=O)CC1=[OH+]	926
aminomethyl	NCC1CC(=O)N(CN)C1	NCC1CC(=[OH+])N(CN)C1	957
amino	NCN1CC(N)CC1=O	NCN1CC(N)CC1=[OH+]	949
methylthio	CSC1CC(=O)N(CN)C1	CSC1CC(=[OH+])N(CN)C1	940
mercapto	NCN1CC(S)CC1=O	NCN1CC(S)CC1=[OH+]	930